# Bonds broken and formed (calculated, isolated molecules, 298.15 K, bond dissociation enthalpies in kJ/mol, machine-learned potential, ±1.8 kJ/mol)

CSCC(Br)=NO + hydrogen ([H][H]) → methanethiol (CS) + CC(Br)=NO
Broken: S-C in CSCC(Br)=NO 256.8, H-H in hydrogen ([H][H]) 435.4
Formed: S-H in methanethiol (CS) 360.3, C-H in CC(Br)=NO 380.5
ΔH = 692.2 - 740.8 = -48.6 kJ/mol

CSCC(O)=NO + methane (C) → COC(CSC)=NO + hydrogen ([H][H])
Broken: O-H in CSCC(O)=NO 351.7, C-H in methane (C) 438.0
Formed: O-C in COC(CSC)=NO 241.9, H-H in hydrogen ([H][H]) 435.4
ΔH = 789.7 - 677.3 = 112.4 kJ/mol

NC(=O)CC=NO + hydrogen ([H][H]) → formamide (NC=O) + CC=NO
Broken: C-C in NC(=O)CC=NO 307.7, H-H in hydrogen ([H][H]) 435.4
Formed: C-H in formamide (NC=O) 392.6, C-H in CC=NO 367.5
ΔH = 743.1 - 760.1 = -17.0 kJ/mol